## Bond dissociation enthalpy by substituent (calculated, isolated molecules, 298.15 K, ±0.5 kcal/mol)

substituent: molecule; product; bond dissociation enthalpy (kcal/mol)
dimethylamino: CN(C)C1C=C1; CN(C)C1[C]=C1 + [H]; 101.8
4-methylphenyl: Cc1ccc(C2C=C2)cc1; Cc1ccc(C2[C]=C2)cc1 + [H]; 103.0
4-fluorophenyl: Fc1ccc(C2C=C2)cc1; Fc1ccc(C2[C]=C2)cc1 + [H]; 103.5
4-chlorophenyl: Clc1ccc(C2C=C2)cc1; Clc1ccc(C2[C]=C2)cc1 + [H]; 103.5
4-nitrophenyl: O=[N+]([O-])c1ccc(C2C=C2)cc1; O=[N+]([O-])c1ccc(C2[C]=C2)cc1 + [H]; 104.2
isopropenyl: C=C(C)C1C=C1; C=C(C)C1[C]=C1 + [H]; 104.4
2-thienyl: C1=CC1c1cccs1; [C]1=CC1c1cccs1 + [H]; 105.5
vinyl: C=CC1C=C1; C=CC1[C]=C1 + [H]; 105.9
methylthio: CSC1C=C1; CSC1[C]=C1 + [H]; 106.4
cyclopropyl: C1=CC1C1CC1; [C]1=CC1C1CC1 + [H]; 106.6
4-(trifluoromethyl)phenyl: FC(F)(F)c1ccc(C2C=C2)cc1; FC(F)(F)c1ccc(C2[C]=C2)cc1 + [H]; 107.0
2-hydroxyethyl: OCCC1C=C1; OCCC1[C]=C1 + [H]; 107.1
propynyl: CC#CC1C=C1; CC#CC1[C]=C1 + [H]; 107.1
aminomethyl: NCC1C=C1; NCC1[C]=C1 + [H]; 107.4
cyclobutyl: C1=CC1C1CCC1; [C]1=CC1C1CCC1 + [H]; 107.4
ethyl: CCC1C=C1; CCC1[C]=C1 + [H]; 107.5
hydroxymethyl: OCC1C=C1; OCC1[C]=C1 + [H]; 107.5
isopropyl: CC(C)C1C=C1; CC(C)C1[C]=C1 + [H]; 107.6
tert-butyl: CC(C)(C)C1C=C1; CC(C)(C)C1[C]=C1 + [H]; 107.6
allyl: C=CCC1C=C1; C=CCC1[C]=C1 + [H]; 107.8
dihydroxyboryl: OB(O)C1C=C1; OB(O)C1[C]=C1 + [H]; 108.0
oxiranyl: C1=CC1C1CO1; [C]1=CC1C1CO1 + [H]; 108.2
propargyl: C#CCC1C=C1; C#CCC1[C]=C1 + [H]; 108.3
carboxymethyl: O=C(O)CC1C=C1; O=C(O)CC1[C]=C1 + [H]; 108.3
methoxymethyl: COCC1C=C1; COCC1[C]=C1 + [H]; 108.4
silyl: [SiH3]C1C=C1; [SiH3]C1[C]=C1 + [H]; 108.8
chloromethyl: ClCC1C=C1; ClCC1[C]=C1 + [H]; 108.8
H: C1=CC1; [C]1=CC1 + [H]; 109.1
acetoxy: CC(=O)OC1C=C1; CC(=O)OC1[C]=C1 + [H]; 109.1
fluoromethyl: FCC1C=C1; FCC1[C]=C1 + [H]; 109.1
carbamoyl: NC(=O)C1C=C1; NC(=O)C1[C]=C1 + [H]; 109.2
fluoro: FC1C=C1; FC1[C]=C1 + [H]; 109.4
acetyl: CC(=O)C1C=C1; CC(=O)C1[C]=C1 + [H]; 109.4
methylsulfinyl: CS(=O)C1C=C1; CS(=O)C1[C]=C1 + [H]; 109.8
formyl: O=CC1C=C1; O=CC1[C]=C1 + [H]; 110.1
chloro: ClC1C=C1; ClC1[C]=C1 + [H]; 110.1
methoxycarbonyl: COC(=O)C1C=C1; COC(=O)C1[C]=C1 + [H]; 110.4
bromo: BrC1C=C1; BrC1[C]=C1 + [H]; 110.5
trifluoromethoxy: FC(F)(F)OC1C=C1; FC(F)(F)OC1[C]=C1 + [H]; 110.7
trifluoromethyl: FC(F)(F)C1C=C1; FC(F)(F)C1[C]=C1 + [H]; 112.4

cyclopropyl: NC(c1ccccc1)C1CC1; NC(c1c[c]ccc1)C1CC1 + [H]; 112.3
methyl: CC(N)c1ccccc1; CC(N)c1c[c]ccc1 + [H]; 112.3
amino: NC(N)c1ccccc1; NC(N)c1c[c]ccc1 + [H]; 112.3
fluoromethyl: NC(CF)c1ccccc1; NC(CF)c1c[c]ccc1 + [H]; 112.5
mercapto: NC(S)c1ccccc1; NC(S)c1c[c]ccc1 + [H]; 112.7
carboxy: NC(C(=O)O)c1ccccc1; NC(C(=O)O)c1c[c]ccc1 + [H]; 112.7
nitro: NC(c1ccccc1)[N+](=O)[O-]; NC(c1c[c]ccc1)[N+](=O)[O-] + [H]; 113.0

tert-butyl: CC(C)(C)c1cccnc1P(C)(C)=O; CC(C)(C)c1[c]ccnc1P(C)(C)=O + [H]; 109.5
acetyl: CC(=O)c1cccnc1P(C)(C)=O; CC(=O)c1[c]ccnc1P(C)(C)=O + [H]; 111.8
aminomethyl: CP(C)(=O)c1ncccc1CN; CP(C)(=O)c1ncc[c]c1CN + [H]; 111.8
H: 2-dimethylphosphorylpyridine, CP(C)(=O)c1ccccn1; CP(C)(=O)c1c[c]ccn1 + [H]; 111.9
methylthio: CSc1cccnc1P(C)(C)=O; CSc1[c]ccnc1P(C)(C)=O + [H]; 112.0
acetamido: CC(=O)Nc1cccnc1P(C)(C)=O; CC(=O)Nc1[c]ccnc1P(C)(C)=O + [H]; 112.2
ethynyl: C#Cc1cccnc1P(C)(C)=O; C#Cc1[c]ccnc1P(C)(C)=O + [H]; 113.3
acetoxy: CC(=O)Oc1cccnc1P(C)(C)=O; CC(=O)Oc1[c]ccnc1P(C)(C)=O + [H]; 114.1